Reaction enthalpies from bond strengths, calculated (isolated molecules, 298.15 K, bond dissociation enthalpies in kJ/mol, machine-learned potential, ±2 kJ/mol)

CCCNC(=O)CCN + hydrogen peroxide (OO) -> 1-propanol (CCCO) + NCCC(=O)NO: ΔH -79.4 kJ/mol
  broken: C-N in CCCNC(=O)CCN 406.2, O-O in hydrogen peroxide (OO) 209.5
  formed: C-O in 1-propanol (CCCO) 393.4, N-O in NCCC(=O)NO 301.7